Heats of reaction, calculated (gas phase, 298.15 K, ±0.6 kcal/mol)

| reaction | type | heat of reaction (kcal/mol) | ΔG (kcal/mol) | log10 K |
| --- | --- | --- | --- | --- |
| O=CC1CCC(CO)C1 + CO = COC(O)C1CCC(CO)C1 | addition of methanol to the carbonyl group | -9.9 | 1.9 | -1.4 |
| O=CC1CCC(CO)C1 + O = OCC1CCC(C(O)O)C1 | hydration of the carbonyl group | -5.0 | 5.0 | -3.7 |